Conformers, calculated (gas phase, atoms numbered as in the SMILES, hydrogens last, ±0.4 kJ/mol)

C[Si](C)(C)C[Si@@](C)([C@@H]1CO1)[C@@H](F)CNC(=O)O:

{"conformer": "1", "shape": "C1-Si2-C5-Si6 -47°; Si2-C5-Si6-C7 71°; C5-Si6-C8-C9 -103°; C5-Si6-C11-F12 74°; Si6-C11-C13-N14 74°; hydrogen bond N14-H···O10 2.07 Å", "energy_above_the_lowest_kj_per_mol": 0.0}
{"conformer": "2", "shape": "C1-Si2-C5-Si6 -81°; Si2-C5-Si6-C7 50°; C5-Si6-C8-C9 166°; C5-Si6-C11-F12 -163°; Si6-C11-C13-N14 -43°; hydrogen bond N14-H···O10 2.00 Å", "energy_above_the_lowest_kj_per_mol": 0.1}
{"conformer": "3", "shape": "C1-Si2-C5-Si6 -73°; Si2-C5-Si6-C7 -82°; C5-Si6-C8-C9 135°; C5-Si6-C11-F12 -175°; Si6-C11-C13-N14 -63°", "energy_above_the_lowest_kj_per_mol": 3.1}
{"conformer": "4", "shape": "C1-Si2-C5-Si6 74°; Si2-C5-Si6-C7 73°; C5-Si6-C8-C9 -104°; C5-Si6-C11-F12 75°; Si6-C11-C13-N14 178°", "energy_above_the_lowest_kj_per_mol": 3.6}
{"conformer": "5", "shape": "C1-Si2-C5-Si6 -44°; Si2-C5-Si6-C7 -36°; C5-Si6-C8-C9 53°; C5-Si6-C11-F12 -47°; Si6-C11-C13-N14 -60°", "energy_above_the_lowest_kj_per_mol": 3.9}

C[Si](C)(C)C[Si@@](C)([C@H](F)CNC(=O)O)[C@@H]1CO1:

{"conformer": "1", "shape": "C1-Si2-C5-Si6 80°; Si2-C5-Si6-C7 -51°; C5-Si6-C8-F9 160°; Si6-C8-C10-N11 42°; C8-C10-N11-C12 -127°; hydrogen bond N11-H···O17 1.95 Å", "energy_above_the_lowest_kj_per_mol": 0.0}
{"conformer": "2", "shape": "C1-Si2-C5-Si6 79°; Si2-C5-Si6-C7 -177°; C5-Si6-C8-F9 66°; Si6-C8-C10-N11 -177°; C8-C10-N11-C12 80°", "energy_above_the_lowest_kj_per_mol": 4.5}
{"conformer": "3", "shape": "C1-Si2-C5-Si6 50°; Si2-C5-Si6-C7 51°; C5-Si6-C8-F9 -178°; Si6-C8-C10-N11 -177°; C8-C10-N11-C12 81°", "energy_above_the_lowest_kj_per_mol": 5.1}
{"conformer": "4", "shape": "C1-Si2-C5-Si6 76°; Si2-C5-Si6-C7 83°; C5-Si6-C8-F9 50°; Si6-C8-C10-N11 178°; C8-C10-N11-C12 141°", "energy_above_the_lowest_kj_per_mol": 6.5}
{"conformer": "5", "shape": "C1-Si2-C5-Si6 -45°; Si2-C5-Si6-C7 -48°; C5-Si6-C8-F9 169°; Si6-C8-C10-N11 54°; C8-C10-N11-C12 -125°", "energy_above_the_lowest_kj_per_mol": 10.9}

C[Si](C)(C)C[Si@](C)([C@@H]1CO1)[C@@H](F)CNC(=O)O:

{"conformer": "1", "shape": "C1-Si2-C5-Si6 -73°; Si2-C5-Si6-C7 34°; C5-Si6-C8-C9 82°; C5-Si6-C11-F12 -177°; Si6-C11-C13-N14 -55°", "energy_above_the_lowest_kj_per_mol": 0.0}
{"conformer": "2", "shape": "C1-Si2-C5-Si6 -75°; Si2-C5-Si6-C7 45°; C5-Si6-C8-C9 -103°; C5-Si6-C11-F12 63°; Si6-C11-C13-N14 -64°; hydrogen bond N14-H···O10 1.92 Å", "energy_above_the_lowest_kj_per_mol": 0.1}
{"conformer": "3", "shape": "C1-Si2-C5-Si6 74°; Si2-C5-Si6-C7 -170°; C5-Si6-C8-C9 132°; C5-Si6-C11-F12 71°; Si6-C11-C13-N14 -179°", "energy_above_the_lowest_kj_per_mol": 0.3}
{"conformer": "4", "shape": "C1-Si2-C5-Si6 47°; Si2-C5-Si6-C7 44°; C5-Si6-C8-C9 -109°; C5-Si6-C11-F12 -78°; Si6-C11-C13-N14 -63°", "energy_above_the_lowest_kj_per_mol": 3.5}
{"conformer": "5", "shape": "C1-Si2-C5-Si6 -78°; Si2-C5-Si6-C7 -68°; C5-Si6-C8-C9 18°; C5-Si6-C11-F12 -66°; Si6-C11-C13-N14 177°", "energy_above_the_lowest_kj_per_mol": 4.4}

C[Si](C)(C)C[Si](C)(C)[C@@]1(F)CCS[C@@H]1C(F)(F)S(C)(=O)=O:

{"conformer": "1", "shape": "C1-Si2-C5-Si6 46°; Si2-C5-Si6-C7 47°; C5-Si6-C9-F10 165°; S13-C14-C15-F16 -43°; C14-C15-S18-C19 -178°", "energy_above_the_lowest_kj_per_mol": 0.0}
{"conformer": "2", "shape": "C1-Si2-C5-Si6 38°; Si2-C5-Si6-C7 -65°; C5-Si6-C9-F10 -66°; S13-C14-C15-F16 -165°; C14-C15-S18-C19 -178°", "energy_above_the_lowest_kj_per_mol": 1.6}
{"conformer": "3", "shape": "C1-Si2-C5-Si6 78°; Si2-C5-Si6-C7 79°; C5-Si6-C9-F10 47°; S13-C14-C15-F16 -44°; C14-C15-S18-C19 -178°", "energy_above_the_lowest_kj_per_mol": 2.8}
{"conformer": "4", "shape": "C1-Si2-C5-Si6 -44°; Si2-C5-Si6-C7 -49°; C5-Si6-C9-F10 -101°; S13-C14-C15-F16 -166°; C14-C15-S18-C19 -178°", "energy_above_the_lowest_kj_per_mol": 3.8}
{"conformer": "5", "shape": "C1-Si2-C5-Si6 162°; Si2-C5-Si6-C7 49°; C5-Si6-C9-F10 70°; S13-C14-C15-F16 -41°; C14-C15-S18-C19 -177°", "energy_above_the_lowest_kj_per_mol": 4.3}